Isomers of C13H15F2N5S, computed (gas phase, 298.15 K, from a machine-learned potential, ±1.3 kJ/mol)

| isomer | enthalpy above the lowest of these (kJ/mol) |
| --- | --- |
| CC(C)(C)/C(=C(/c1nnns1)C(F)F)c1cccc(N)n1 | 8 |
| CC(C)(C)/C(=C(\c1nnns1)C(F)F)c1cccc(N)n1 | 0 |